Conformers (computed, gas phase, atoms numbered as in the SMILES, hydrogens last, ±0.004 eV):

**O=C[C@@H]1C[C@H]2CCCCC[C@@H]2CCN[C@H]1Cn1nncc1F**

conformer  shape                                                                                          relative energy (eV)
1          O1-C2-C3-C4 124°; N14-C15-C16-N17 -58°; C15-C16-N17-N18 88°                                    0.000
2          O1-C2-C3-C4 126°; N14-C15-C16-N17 -58°; C15-C16-N17-N18 87°                                    0.002
3          O1-C2-C3-C4 122°; N14-C15-C16-N17 -67°; C15-C16-N17-N18 81°; hydrogen bond N14-H···N18 2.23 Å  0.028
4          O1-C2-C3-C4 119°; N14-C15-C16-N17 59°; C15-C16-N17-N18 83°                                     0.067
5          O1-C2-C3-C4 118°; N14-C15-C16-N17 63°; C15-C16-N17-N18 86°                                     0.069

**O=C[C@@H]1C[C@@H]2CCCS[C@H]2CCO1**

conformer  shape                                                         relative energy (eV)
1          O1-C2-C3-C4 -40°; C4 on C5 equatorial; C11 on C10 equatorial  0.000
2          O1-C2-C3-C4 126°; C4 on C5 equatorial; C11 on C10 equatorial  0.114
3          O1-C2-C3-C4 -43°                                              0.167

**O=C[C@@H]1C[C@H]2CCCS[C@H]2CCO1**

conformer  shape                                                    relative energy (eV)
1          O1-C2-C3-C4 -33°; C4 on C5 axial; C11 on C10 equatorial  0.000
2          O1-C2-C3-C4 -40°; C4 on C5 equatorial; C11 on C10 axial  0.096
3          O1-C2-C3-C4 114°; C4 on C5 axial; C11 on C10 equatorial  0.104
4          O1-C2-C3-C4 -25°; C4 on C5 axial; C11 on C10 equatorial  0.160

**O=C[C@@H]1C[C@@H]2CNCCC[C@H](SCS(=O)(=O)[C@@H]3CCCS3)[C@@H]2C1**

conformer  shape                                                                                                     relative energy (eV)
1          O1-C2-C3-C4 0°; C10-C11-S12-C13 169°; C11-S12-C13-S14 109°; S12-C13-S14-O15 -63°; C13-S14-C17-C18 173°    0.000
2          O1-C2-C3-C4 0°; C10-C11-S12-C13 155°; C11-S12-C13-S14 -81°; S12-C13-S14-O15 -173°; C13-S14-C17-C18 -62°   0.067
3          O1-C2-C3-C4 110°; C10-C11-S12-C13 76°; C11-S12-C13-S14 79°; S12-C13-S14-O15 -57°; C13-S14-C17-C18 170°    0.088
4          O1-C2-C3-C4 -3°; C10-C11-S12-C13 -90°; C11-S12-C13-S14 78°; S12-C13-S14-O15 164°; C13-S14-C17-C18 172°    0.118
5          O1-C2-C3-C4 118°; C10-C11-S12-C13 82°; C11-S12-C13-S14 -100°; S12-C13-S14-O15 -165°; C13-S14-C17-C18 87°  0.127